# Geometry, calculated (isolated molecules, Å, at the energy minimum)

19
C5H8BNO4
O 2.079 -1.491 0.848
H 0.465 2.365 -2.181
H 0.696 -1.784 -0.745
O 0.427 2.115 -1.254
C 0.210 0.065 1.313
H -0.482 -2.051 1.589
H -2.133 0.299 -1.698
H 2.336 -1.115 -1.232
C 1.494 -0.214 0.587
H 0.412 0.501 2.290
N -0.692 -1.088 1.376
C 1.577 -1.218 -0.469
O -2.588 -0.996 -0.036
B -0.623 1.290 -1.000
O -1.452 0.912 -2.004
H 2.198 0.610 0.562
H -1.416 1.557 1.047
C -1.618 -0.549 0.530
C -0.887 0.791 0.477
SMILES: O=C1N[C@@H]([C@@H]2CO2)[C@H]1B(O)O

19
C5H8BNO4
H 3.397 -0.982 -0.077
C -0.450 0.461 0.372
H -0.287 -1.127 -1.167
C -1.507 -0.326 1.070
H 0.261 0.854 1.100
H -1.776 -1.850 2.638
H -2.282 -0.739 0.433
H -1.321 2.415 -0.369
H -0.232 -0.861 2.779
C 0.215 -0.206 -0.862
O -0.109 1.424 -2.755
N -0.959 1.492 -0.548
O -1.988 0.238 2.292
O 2.450 0.019 -2.064
H 1.868 0.457 -2.698
C -0.296 1.005 -1.637
C -1.220 -0.969 2.349
B 1.782 -0.377 -0.952
O 2.454 -0.927 0.094
SMILES: O=C1N[C@@H]([C@H]2CO2)[C@@H]1B(O)O

15
C5H6FNO2
N 1.255 0.498 -0.443
H -0.738 -0.689 -1.669
H 1.335 -0.456 2.158
O -1.410 1.269 -1.168
C -1.516 -0.162 -1.133
C 0.230 0.684 0.578
C 0.776 -0.610 1.238
H -2.521 -0.545 -1.245
F -0.136 -1.608 1.430
H 1.422 1.004 -1.297
C -1.179 0.591 0.068
H -1.950 0.742 0.815
C 1.663 -0.742 -0.024
H 0.362 1.591 1.167
O 2.405 -1.567 -0.475
SMILES: O=C1N[C@@H]([C@@H]2CO2)[C@H]1F